Electron affinities of radicals, computed (isolated molecules, 298.15 K, from a machine-learned potential, ±1.9 kJ/mol)

radical	anion	electron affinity (kJ/mol)
Cc1cc([S])oc1O	Cc1cc([S-])oc1O	185
Cc1cc(S)oc1[O]	Cc1cc(S)oc1[O-]	179
[C]#CCC1C=C([Si](C)(C)C)C1	[C-]#CCC1C=C([Si](C)(C)C)C1	290